## Conformers, calculated (gas phase, atoms numbered as in the SMILES, hydrogens last, from a machine-learned potential, ±0.1 kcal/mol)

### CC(C)(C)n1nc(F)nc1OCc1cnno1

conformer: shape | ΔE (kcal/mol)
- 1: C1-C2-N5-N6 -120°; N9-C10-O11-C12 9°; C10-O11-C12-C13 77°; O11-C12-C13-C14 -94° | 0.00
- 2: C1-C2-N5-N6 2°; N9-C10-O11-C12 6°; C10-O11-C12-C13 79°; O11-C12-C13-C14 -96° | 0.01
- 3: C1-C2-N5-N6 -119°; N9-C10-O11-C12 0°; C10-O11-C12-C13 -178°; O11-C12-C13-C14 1° | 1.06
- 4: C1-C2-N5-N6 0°; N9-C10-O11-C12 -4°; C10-O11-C12-C13 -178°; O11-C12-C13-C14 -115° | 1.11

### CC(C)(C)n1ncc(/C=N/c2ccccc2NN)n1

- 1: C1-C2-N5-N6 176°; C7-C8-C9-N10 -2°; C9-N10-C11-C12 -40°; C15-C16-N17-N18 -28°; C16-N17-N18-H36 -33° | 0.00
- 2: C1-C2-N5-N6 -16°; C7-C8-C9-N10 -1°; C9-N10-C11-C12 -40°; C15-C16-N17-N18 -28°; C16-N17-N18-H36 -33° | 0.09
- 3: C1-C2-N5-N6 110°; C7-C8-C9-N10 -1°; C9-N10-C11-C12 -38°; C15-C16-N17-N18 -28°; C16-N17-N18-H36 150° | 0.77
- 4: C1-C2-N5-N6 111°; C7-C8-C9-N10 176°; C9-N10-C11-C12 -40°; C15-C16-N17-N18 -29°; C16-N17-N18-H36 -91° | 3.17

### CC(C)(C)n1ncc(/C=N\c2ccccc2NN)n1

- 1: C1-C2-N5-N6 -169°; C7-C8-C9-N10 8°; C9-N10-C11-C12 77°; C15-C16-N17-N18 25°; C16-N17-N18-H36 34° | 0.00
- 2: C1-C2-N5-N6 -162°; C7-C8-C9-N10 -7°; C9-N10-C11-C12 -74°; C15-C16-N17-N18 -27°; C16-N17-N18-H36 -33° | 0.01
- 3: C1-C2-N5-N6 171°; C7-C8-C9-N10 -8°; C9-N10-C11-C12 -75°; C15-C16-N17-N18 -25°; C16-N17-N18-H36 151° | 0.66
- 4: C1-C2-N5-N6 129°; C7-C8-C9-N10 -7°; C9-N10-C11-C12 -74°; C15-C16-N17-N18 -25°; C16-N17-N18-H36 -90° | 0.78
- 5: C1-C2-N5-N6 -5°; C7-C8-C9-N10 172°; C9-N10-C11-C12 -75°; C15-C16-N17-N18 -27°; C16-N17-N18-H36 -32° | 2.54

### CC(C)(C)n1ncnc1B(O)OC#N

- 1: C1-C2-N5-N6 -119°; N8-C9-B10-O11 0°; C9-B10-O11-H25 0°; C9-B10-O12-C13 180°; hydrogen bond O11-H···N8 2.21 Å | 0.00
- 2: C1-C2-N5-N6 -68°; N8-C9-B10-O11 -62°; C9-B10-O11-H25 0°; C9-B10-O12-C13 1° | 3.37
- 3: C1-C2-N5-N6 119°; N8-C9-B10-O11 179°; C9-B10-O11-H25 -180°; C9-B10-O12-C13 180° | 3.71
- 4: C1-C2-N5-N6 100°; N8-C9-B10-O11 -135°; C9-B10-O11-H25 177°; C9-B10-O12-C13 13° | 4.96

### CC(C)(C)n1ncnc1F

conformer: shape; ΔE (kcal/mol)
- 1: C1-C2-N5-N6 0°; 0.00
- 2: C1-C2-N5-N6 60°; 0.24

### CC(C)(C)n1nnnc1/C=N/c1nnsn1

conformer: shape | ΔE (kcal/mol)
- 1: C1-C2-N5-N6 -1°; N8-C9-C10-N11 -179°; C10-N11-C12-N13 -161° | 0.00
- 2: C1-C2-N5-N6 -118°; N8-C9-C10-N11 179°; C10-N11-C12-N13 -14° | 0.18
- 3: C1-C2-N5-N6 119°; N8-C9-C10-N11 -4°; C10-N11-C12-N13 -18° | 4.79